Calculated conformers (gas phase, atoms numbered as in the SMILES, hydrogens last, machine-learned potential, ±0.4 kJ/mol):

C=C[C@@H]1C[C@H]1COC

conformer: shape | relative energy (kJ/mol)
- 1: C1-C2-C3-C4 -18°; C4-C5-C6-O7 150°; C5-C6-O7-C8 178° | 0.0
- 2: C1-C2-C3-C4 90°; C4-C5-C6-O7 163°; C5-C6-O7-C8 -67° | 1.3
- 3: C1-C2-C3-C4 -18°; C4-C5-C6-O7 -82°; C5-C6-O7-C8 -178° | 1.4
- 4: C1-C2-C3-C4 95°; C4-C5-C6-O7 155°; C5-C6-O7-C8 178° | 1.5
- 5: C1-C2-C3-C4 89°; C4-C5-C6-O7 37°; C5-C6-O7-C8 -178° | 2.4

O=C(N[C@@H]1[C@@H]2CCCC[C@@H]2CCC[C@@H]1F)[C@@H]1CCCS1

- 1: O1-C2-N3-C4 12°; C2-N3-C4-C5 -114°; O1-C2-C16-C17 -62°; C4 on C5 axial; C11 on C10 equatorial | 0.0
- 2: O1-C2-N3-C4 -6°; C2-N3-C4-C5 -86°; O1-C2-C16-C17 -71°; C4 on C5 equatorial; C11 on C10 axial | 5.6
- 3: O1-C2-N3-C4 6°; C2-N3-C4-C5 -104°; O1-C2-C16-C17 -64°; C4 on C5 equatorial; C11 on C10 axial | 5.6
- 4: O1-C2-N3-C4 4°; C2-N3-C4-C5 -134°; O1-C2-C16-C17 -59°; C4 on C5 equatorial; C11 on C10 axial | 7.1
- 5: O1-C2-N3-C4 -177°; C2-N3-C4-C5 -140°; O1-C2-C16-C17 10°; C4 on C5 axial; C11 on C10 equatorial | 18.5